## Conformers, computed (isolated molecules, atoms numbered as in the SMILES, hydrogens last, from a machine-learned potential, ±0.4 kJ/mol)

### CP(C)OC(=O)[C@H]1CCCC[C@H]1/N=C(/F)c1csnn1

{"conformer": "1", "shape": "C1-P2-O4-C5 175°; P2-O4-C5-O6 -3°; O4-C5-C7-C8 12°; C11-C12-N13-C14 -109°; N13-C14-C16-C17 -54°; C5 on C7 equatorial; N13 on C12 axial", "relative_energy_kj_per_mol": 0.0}
{"conformer": "2", "shape": "C1-P2-O4-C5 -79°; P2-O4-C5-O6 9°; O4-C5-C7-C8 39°; C11-C12-N13-C14 -116°; N13-C14-C16-C17 -154°; C5 on C7 equatorial; N13 on C12 axial", "relative_energy_kj_per_mol": 0.6}
{"conformer": "3", "shape": "C1-P2-O4-C5 171°; P2-O4-C5-O6 -3°; O4-C5-C7-C8 5°; C11-C12-N13-C14 -107°; N13-C14-C16-C17 -156°; C5 on C7 equatorial; N13 on C12 axial", "relative_energy_kj_per_mol": 1.4}
{"conformer": "4", "shape": "C1-P2-O4-C5 -179°; P2-O4-C5-O6 9°; O4-C5-C7-C8 1°; C11-C12-N13-C14 -110°; N13-C14-C16-C17 -54°; C5 on C7 equatorial; N13 on C12 axial", "relative_energy_kj_per_mol": 1.6}
{"conformer": "5", "shape": "C1-P2-O4-C5 57°; P2-O4-C5-O6 -9°; O4-C5-C7-C8 -165°; C11-C12-N13-C14 -119°; N13-C14-C16-C17 -156°; C5 on C7 equatorial; N13 on C12 axial", "relative_energy_kj_per_mol": 3.6}

### CP(C)OC(=O)[C@H]1CCCC[C@@H]1/N=C(/F)c1csnn1

{"conformer": "1", "shape": "C1-P2-O4-C5 177°; P2-O4-C5-O6 -7°; O4-C5-C7-C8 -84°; C11-C12-N13-C14 113°; N13-C14-C16-C17 165°; C5 on C7 equatorial; N13 on C12 equatorial", "relative_energy_kj_per_mol": 0.0}
{"conformer": "2", "shape": "C1-P2-O4-C5 -177°; P2-O4-C5-O6 7°; O4-C5-C7-C8 81°; C11-C12-N13-C14 104°; N13-C14-C16-C17 157°; C5 on C7 equatorial; N13 on C12 equatorial", "relative_energy_kj_per_mol": 0.2}
{"conformer": "3", "shape": "C1-P2-O4-C5 -176°; P2-O4-C5-O6 6°; O4-C5-C7-C8 91°; C11-C12-N13-C14 109°; N13-C14-C16-C17 53°; C5 on C7 equatorial; N13 on C12 equatorial", "relative_energy_kj_per_mol": 0.2}
{"conformer": "4", "shape": "C1-P2-O4-C5 -55°; P2-O4-C5-O6 7°; O4-C5-C7-C8 -88°; C11-C12-N13-C14 121°; N13-C14-C16-C17 157°; C5 on C7 equatorial; N13 on C12 equatorial", "relative_energy_kj_per_mol": 6.8}

### C#Cc1cccc(CCOCNc2onnc2S(C)(=O)=O)c1

{"conformer": "1", "shape": "C6-C7-C8-C9 -11°; C7-C8-C9-O10 58°; C8-C9-O10-C11 69°; C9-O10-C11-N12 -81°; O10-C11-N12-C13 -63°; hydrogen bond N12-H···O21 2.04 Å", "relative_energy_kj_per_mol": 0.0}
{"conformer": "2", "shape": "C6-C7-C8-C9 -85°; C7-C8-C9-O10 67°; C8-C9-O10-C11 -171°; C9-O10-C11-N12 -70°; O10-C11-N12-C13 96°; hydrogen bond N12-H···O20 2.05 Å", "relative_energy_kj_per_mol": 4.1}
{"conformer": "3", "shape": "C6-C7-C8-C9 -54°; C7-C8-C9-O10 -83°; C8-C9-O10-C11 63°; C9-O10-C11-N12 60°; O10-C11-N12-C13 -144°; hydrogen bond N12-H···O21 2.09 Å", "relative_energy_kj_per_mol": 4.2}
{"conformer": "4", "shape": "C6-C7-C8-C9 80°; C7-C8-C9-O10 64°; C8-C9-O10-C11 -101°; C9-O10-C11-N12 -69°; O10-C11-N12-C13 -67°; hydrogen bond N12-H···O21 2.05 Å", "relative_energy_kj_per_mol": 7.0}

### CS/C=C/C=N/OC(F)(F)F

{"conformer": "1", "shape": "C1-S2-C3-C4 -180°; C3-C4-C5-N6 -180°; C5-N6-O7-C8 179°; N6-O7-C8-F9 -61°", "relative_energy_kj_per_mol": 0.0}
{"conformer": "2", "shape": "C1-S2-C3-C4 165°; C3-C4-C5-N6 -17°; C5-N6-O7-C8 177°; N6-O7-C8-F9 -179°", "relative_energy_kj_per_mol": 9.8}
{"conformer": "3", "shape": "C1-S2-C3-C4 -180°; C3-C4-C5-N6 0°; C5-N6-O7-C8 -180°; N6-O7-C8-F9 -180°", "relative_energy_kj_per_mol": 10.1}

### CS/C=C\C=N/OC(F)(F)F

{"conformer": "1", "shape": "C1-S2-C3-C4 -165°; C3-C4-C5-N6 -174°; C5-N6-O7-C8 -179°; N6-O7-C8-F9 61°", "relative_energy_kj_per_mol": 0.0}
{"conformer": "2", "shape": "C1-S2-C3-C4 179°; C3-C4-C5-N6 180°; C5-N6-O7-C8 -180°; N6-O7-C8-F9 -180°", "relative_energy_kj_per_mol": 0.1}